Computed isomers (isolated molecules, 298.15 K)

**C9H14ClN (±0.2 kcal/mol)**

isomer: relative enthalpy (kcal/mol)
- N#CC[C@H]1CC[C@H](CCl)CC1: 0.0
- N#CC[C@H]1CC[C@@H](CCl)CC1: 1.5

**C5H9O4P (±0.5 kcal/mol)**

- C=CC/C=C\OP(=O)(O)O: 0.0
- C#CCCCOP(=O)(O)O: 9.9
- C#CC[C@@H](O)CP(=O)(O)O: 21.2
- C#CCCO[P@@](=O)(O)OC: 23.6
- C#CCOP(=O)(OC)OC: 40.1